Computed acidities (gas phase, 298.15 K, ±0.5 kcal/mol)

C#Cc1ccc(P(C)C)[nH]1

ion formed               atom  deprotonation enthalpy (kcal/mol)
C#Cc1ccc(P(C)C)[n-]1     N     343.8
[C-]#Cc1ccc(P(C)C)[nH]1  C     367.7

O=C1NC(Cl)C1c1ccc(Cl)cc1

ion formed                   atom  deprotonation enthalpy (kcal/mol)
O=C1[N-]C(Cl)C1c1ccc(Cl)cc1  N     338.2
O=C1NC(Cl)[C-]1c1ccc(Cl)cc1  C     340.0

OCc1ccc(S)cc1

ion formed        atom  deprotonation enthalpy (kcal/mol)
OCc1ccc([S-])cc1  S     335.8
[O-]Cc1ccc(S)cc1  O     365.7

O=C(NCC(F)(F)F)OCS

ion formed             atom  deprotonation enthalpy (kcal/mol)
O=C([N-]CC(F)(F)F)OCS  N     343.0
O=C(NCC(F)(F)F)OC[S-]  S     343.2